Isomers, computed (isolated molecules, 298.15 K, machine-learned potential, ±0.2 kcal/mol)

C14H18:

isomer	ΔH relative to the lowest isomer listed (kcal/mol)
C=C(C)c1cccc(/C=C\C(C)C)c1	1.6
C=C(C)c1cccc(/C=C/C(C)C)c1	0.0

C11H22OS:

isomer	ΔH relative to the lowest isomer listed (kcal/mol)
CCO[C@@H]1CCCSC[C@H]1C(C)C	0.0
CCO[C@@H]1CCCSC[C@@H]1C(C)C	0.2

C12H12FNO3:

isomer	ΔH relative to the lowest isomer listed (kcal/mol)
COC[C@@H]1C(=O)NC(=O)[C@@H]1c1ccc(F)cc1	0.6
COC[C@@H]1C(=O)NC(=O)[C@H]1c1ccc(F)cc1	0.0

C5H3NO:

isomer	ΔH relative to the lowest isomer listed (kcal/mol)
N#C/C=C\C=C=O	0.0
N#C/C=C/C=C=O	1.2

C11H20O2:

isomer	ΔH relative to the lowest isomer listed (kcal/mol)
CC(C)(C)[C@@H]1CCC[C@@H](C(=O)O)C1	5.0
CC(C)(C)[C@@H]1CCC[C@H](C(=O)O)C1	0.0

C12H13NO2:

isomer	ΔH relative to the lowest isomer listed (kcal/mol)
C=C(/C=C\c1ccc(N)cc1)OC(C)=O	2.3
C=C(/C=C/c1ccc(N)cc1)OC(C)=O	0.0